Computed geometry (gas phase, Å, at the energy minimum)

18
C6H5N3O4
O 2.4772 3.5485 1.3209
H -0.9403 -3.8284 -1.3152
C 0.8394 2.2775 0.3296
C 1.3979 1.1235 0.8650
C -0.7783 1.1210 -0.6890
N 1.4703 3.5880 0.6251
C -0.2397 -0.0550 -0.1648
H -0.3563 -4.3994 0.2743
H 2.2770 1.1586 1.4883
O 0.9553 4.5849 0.1670
H -1.9738 -3.6556 0.1142
H -1.6582 1.0922 -1.3138
N 0.8440 -0.0597 0.6102
O -0.3225 -2.3980 0.0571
C -0.9172 -1.3510 -0.4957
O -1.8991 -1.3989 -1.1950
N -0.2277 2.3062 -0.4354
C -0.9479 -3.6545 -0.2429

Structure: COC(=O)c1cnc([N+](=O)[O-])cn1